## Computed proton affinities (isolated molecules, 298.15 K, ±2 kJ/mol)

### CC(C)(C)c1cccc(CN)n1

| ion formed | atom | proton affinity (kJ/mol) |
| --- | --- | --- |
| CC(C)(C)c1cccc(CN)[nH+]1 | N | 1001.0 |
| CC(C)(C)c1cccc(C[NH3+])n1 | N | 963.5 |

### CC(C)(C)c1cccc(Cc2ccccc2)n1

| ion formed | atom | proton affinity (kJ/mol) |
| --- | --- | --- |
| CC(C)(C)c1cccc(Cc2ccccc2)[nH+]1 | N | 995.6 |

### CC(C)(C)c1cccc(Cl)n1

| ion formed | atom | proton affinity (kJ/mol) |
| --- | --- | --- |
| CC(C)(C)c1cccc(Cl)[nH+]1 | N | 931.5 |

### CC(C)(C)c1cccc(F)n1

| ion formed | atom | proton affinity (kJ/mol) |
| --- | --- | --- |
| CC(C)(C)c1cccc(F)[nH+]1 | N | 914.8 |